Isomers, computed (isolated molecules, 298.15 K, ±0.6 kcal/mol):

**C11H14Si**

isomer: ΔH relative to the lowest isomer listed (kcal/mol)
- [SiH3]/C=C/c1cccc(C2CC2)c1: 18.8
- [SiH3]/C=C/C=C/Cc1ccccc1: 11.7
- Cc1ccc(/C=C/C=C/[SiH3])cc1: 6.6
- C#CC[Si](C)(C)c1ccccc1: 0.0

**C8H14BN3O5S**

- O=S(=O)(N[C@H]1CNCO[C@@H]1B(O)O)c1ccc[nH]1: 10.8
- CS(=O)(=O)COB(O)CC(=O)Nc1c[nH]c(N)c1: 0.0

**C10H12OS2**

- C=C[C@H](S/C=C\SC)c1ccco1: 6.7
- C=CO[C@H](/C=C\SC)c1cccs1: 1.7
- C=C(CO/C=C\c1cccs1)SC: 0.0

**C6H10O3**

- CC(=O)C/C=C\COO: 72.6
- CCC/C=C/C(=O)OO: 54.8
- C=CC(=O)OCCOC: 19.9
- CC(=O)OC/C=C\CO: 7.6
- CC/C=C/C(=O)OCO: 0.0